Conformers (calculated, isolated molecules, atoms numbered as in the SMILES, hydrogens last, ±0.4 kJ/mol):

COC(=O)c1cccc(Cl)n1:

conformer: shape, relative energy (kJ/mol)
1: C1-O2-C3-O4 0°; O2-C3-C5-C6 179°, 0.00
2: C1-O2-C3-O4 0°; O2-C3-C5-C6 0°, 5.87
3: C1-O2-C3-O4 166°; O2-C3-C5-C6 148°, 31.46

COC(=O)c1cccc(F)n1:

1: C1-O2-C3-O4 0°; O2-C3-C5-C6 -180°, 0.00
2: C1-O2-C3-O4 0°; O2-C3-C5-C6 -1°, 5.59
3: C1-O2-C3-O4 -165°; O2-C3-C5-C6 -148°, 32.24

COC(=O)c1cccc(O)n1:

1: C1-O2-C3-O4 0°; O2-C3-C5-C6 180°; C8-C9-O10-H18 180°, 0.00
2: C1-O2-C3-O4 0°; O2-C3-C5-C6 1°; C8-C9-O10-H18 180°, 3.69
3: C1-O2-C3-O4 0°; O2-C3-C5-C6 180°; C8-C9-O10-H18 0°, 21.87
4: C1-O2-C3-O4 0°; O2-C3-C5-C6 0°; C8-C9-O10-H18 0°, 27.68